Relaxed molecules: calculated positions (Å); atoms in no particular order

H1: at (-0.77, -0.98, -2.15)
H2: at (2.30, 0.64, 0.63)
H3: at (-1.66, 0.40, -1.48)
H4: at (-0.50, 0.64, -2.77)
C5: at (1.46, 0.28, 1.21)
C6: at (-0.70, 0.08, -1.87)
C7: at (0.30, 0.05, 0.29)
O8: at (-1.03, -0.61, 2.15)
H9: at (-1.80, -0.71, 0.30)
H10: at (1.20, 1.01, 1.97)
N11: at (0.42, 0.27, -0.96)
C12: at (-0.95, -0.45, 0.95)
H13: at (1.73, -0.63, 1.73)

Bonds of each atom but hydrogen, with their lengths:
C5: H2 1.08, C7 1.50, H10 1.09, H13 1.08
C6: H1 1.10, H3 1.08, H4 1.08, N11 1.46
C7: C5 1.50, N11 1.27, C12 1.50
O8: C12 1.21
N11: C6 1.46, C7 1.27
C12: C7 1.50, O8 1.21, H9 1.10

Double bonds: C7=N11, O8=C12

N11=C7 Z: C6 and C12 on the same side

SMILES: C/N=C(/C)C=O

Atoms in the order of the SMILES: C6, N11, C7, C5, C12, O8


H1: at (-0.53, -2.13, 2.24)
C2: at (1.52, 2.60, -2.07)
C3: at (-3.11, -0.21, 2.16)
H4: at (1.22, 3.22, -1.23)
H5: at (1.00, 2.96, -2.96)
C6: at (0.20, -1.70, -0.09)
C7: at (-0.58, -1.05, 2.12)
O8: at (-0.03, -2.88, 0.08)
H9: at (0.14, 0.22, 0.57)
N10: at (0.09, -0.74, 0.87)
C11: at (-1.97, -0.60, 2.15)
H12: at (-0.03, -0.59, 2.94)
H13: at (2.59, 2.75, -2.23)
N14: at (0.66, -1.24, -1.31)
C15: at (0.96, 0.04, -1.60)
C16: at (1.21, 1.20, -1.80)
H17: at (-4.12, 0.12, 2.17)
H18: at (0.79, -1.96, -2.01)

Bonds of each atom but hydrogen, with their lengths:
C2: H4 1.09, H5 1.09, H13 1.09, C16 1.46
C3: C11 1.20, H17 1.06
C6: O8 1.21, N10 1.36, N14 1.38
C7: H1 1.09, N10 1.45, C11 1.46, H12 1.09
O8: C6 1.21
N10: C6 1.36, C7 1.45, H9 1.01
C11: C3 1.20, C7 1.46
N14: C6 1.38, C15 1.35, H18 1.01
C15: N14 1.35, C16 1.20
C16: C2 1.46, C15 1.20

Double bond: C6=O8
Triple bonds: C3#C11, C15#C16

SMILES: C#CCNC(=O)NC#CC

Atoms in the order of the SMILES: C3, C11, C7, N10, C6, O8, N14, C15, C16, C2